Enthalpies of homolysis (calculated, gas phase, 298.15 K, from a machine-learned potential, ±0.03 eV)

C=Cc1cccc2ccc(N)cc12

bond: radicals formed; enthalpy of homolysis (eV)
N-H: C=Cc1cccc2ccc([NH])cc12 + hydrogen atom ([H]); 3.877
C-H: C=[C]c1cccc2ccc(N)cc12 + hydrogen atom ([H]); 4.292
C-N: C=Cc1cccc2cc[c]cc12 + amino radical ([NH2]); 4.529
C-H: [CH]=Cc1cccc2ccc(N)cc12 + hydrogen atom ([H]); 4.836
C-H: C=Cc1cccc2ccc(N)[c]c12 + hydrogen atom ([H]); 4.870
C-H: C=Cc1[c]ccc2ccc(N)cc12 + hydrogen atom ([H]); 4.881
C-H: C=Cc1c[c]cc2ccc(N)cc12 + hydrogen atom ([H]); 4.897
C-H: C=Cc1cccc2[c]cc(N)cc12 + hydrogen atom ([H]); 4.898
C-H: C=Cc1cc[c]c2ccc(N)cc12 + hydrogen atom ([H]); 4.902
C-H: C=Cc1cccc2c[c]c(N)cc12 + hydrogen atom ([H]); 4.908
C-C: vinyl radical ([CH]=C) + Nc1ccc2ccc[c]c2c1; 4.982

C=Cc1cccc2ccc(NC(C)=O)cc12

C-N: C=Cc1cccc2ccc([NH])cc12 + acetyl radical (C[C]=O); 3.542
C-C: C=Cc1cccc2ccc(N[C]=O)cc12 + methyl radical ([CH3]); 3.811
N-H: C=Cc1cccc2ccc([N]C(C)=O)cc12 + hydrogen atom ([H]); 4.099
C-H: [CH2]C(=O)Nc1ccc2cccc(C=C)c2c1 + hydrogen atom ([H]); 4.236
C-H: C=[C]c1cccc2ccc(NC(C)=O)cc12 + hydrogen atom ([H]); 4.314
C-N: C=Cc1cccc2cc[c]cc12 + CC([NH])=O; 4.782
C-H: [CH]=Cc1cccc2ccc(NC(C)=O)cc12 + hydrogen atom ([H]); 4.857
C-H: C=Cc1cccc2ccc(NC(C)=O)[c]c12 + hydrogen atom ([H]); 4.858
C-H: C=Cc1[c]ccc2ccc(NC(C)=O)cc12 + hydrogen atom ([H]); 4.881
C-H: C=Cc1c[c]cc2ccc(NC(C)=O)cc12 + hydrogen atom ([H]); 4.891
C-H: C=Cc1cccc2c[c]c(NC(C)=O)cc12 + hydrogen atom ([H]); 4.894
C-H: C=Cc1cc[c]c2ccc(NC(C)=O)cc12 + hydrogen atom ([H]); 4.907
C-H: C=Cc1cccc2[c]cc(NC(C)=O)cc12 + hydrogen atom ([H]); 4.908
C-C: vinyl radical ([CH]=C) + CC(=O)Nc1ccc2ccc[c]c2c1; 5.005